Proton affinities of O=C(O)c1ccc(F)cc1 (calculated, gas phase, 298.15 K, ±0.5 kcal/mol)

{"ion_formed": "OC(=[OH+])c1ccc(F)cc1", "atom": "O", "proton_affinity_kcal_per_mol": 194.6}